## Conformers, calculated (isolated molecules, atoms numbered as in the SMILES, hydrogens last, ±0.004 eV)

### CP(C)/C=C\[C@@H]1CSCCO[C@H]1CN

{"conformer": "1", "shape": "C1-P2-C4-C5 134°; C4-C5-C6-C7 -129°; O11-C12-C13-N14 58°; C12-C13-N14-H33 69°", "relative_energy_ev": 0.000}
{"conformer": "2", "shape": "C1-P2-C4-C5 -120°; C4-C5-C6-C7 -129°; O11-C12-C13-N14 59°; C12-C13-N14-H33 66°", "relative_energy_ev": 0.001}
{"conformer": "3", "shape": "C1-P2-C4-C5 133°; C4-C5-C6-C7 -126°; O11-C12-C13-N14 -63°; C12-C13-N14-H33 -179°", "relative_energy_ev": 0.013}
{"conformer": "4", "shape": "C1-P2-C4-C5 -170°; C4-C5-C6-C7 -116°; O11-C12-C13-N14 -63°; C12-C13-N14-H33 -179°", "relative_energy_ev": 0.041}
{"conformer": "5", "shape": "C1-P2-C4-C5 -178°; C4-C5-C6-C7 -113°; O11-C12-C13-N14 -58°; C12-C13-N14-H33 -178°", "relative_energy_ev": 0.150}

### COc1cccc2ccc(S)cc12

{"conformer": "1", "shape": "C1-O2-C3-C4 -1°; C9-C10-S11-H22 180°", "relative_energy_ev": 0.000}
{"conformer": "2", "shape": "C1-O2-C3-C4 0°; C9-C10-S11-H22 18°", "relative_energy_ev": 0.008}

### C#C[C@@]1(N)Cc2nc(/C=N/c3cnc(/C=N\O)nc3)nc(N)c21

{"conformer": "1", "shape": "C2-C3-N4-H25 174°; N7-C8-C9-N10 -179°; C9-N10-C11-C12 -141°; N13-C14-C15-N16 0°; C15-N16-O17-H32 0°; hydrogen bond O17-H···N13 1.77 Å", "relative_energy_ev": 0.000}
{"conformer": "2", "shape": "C2-C3-N4-H25 174°; N7-C8-C9-N10 -178°; C9-N10-C11-C12 140°; N13-C14-C15-N16 180°; C15-N16-O17-H32 0°; hydrogen bond O17-H···N18 1.76 Å", "relative_energy_ev": 0.002}
{"conformer": "3", "shape": "C2-C3-N4-H25 54°; N7-C8-C9-N10 0°; C9-N10-C11-C12 43°; N13-C14-C15-N16 180°; C15-N16-O17-H32 0°; hydrogen bond O17-H···N18 1.77 Å", "relative_energy_ev": 0.017}
{"conformer": "4", "shape": "C2-C3-N4-H25 -170°; N7-C8-C9-N10 -179°; C9-N10-C11-C12 44°; N13-C14-C15-N16 179°; C15-N16-O17-H32 0°; hydrogen bond O17-H···N18 1.77 Å", "relative_energy_ev": 0.040}
{"conformer": "5", "shape": "C2-C3-N4-H25 -171°; N7-C8-C9-N10 -179°; C9-N10-C11-C12 141°; N13-C14-C15-N16 0°; C15-N16-O17-H32 0°; hydrogen bond O17-H···N13 1.77 Å", "relative_energy_ev": 0.041}

### C#C[C@@]1(N)Cc2nc(/C=N\c3cnc(/C=N\O)nc3)nc(N)c21

{"conformer": "1", "shape": "C2-C3-N4-H25 54°; N7-C8-C9-N10 175°; C9-N10-C11-C12 100°; N13-C14-C15-N16 -178°; C15-N16-O17-H32 -1°; hydrogen bond O17-H···N18 1.76 Å", "relative_energy_ev": 0.000}
{"conformer": "2", "shape": "C2-C3-N4-H25 54°; N7-C8-C9-N10 11°; C9-N10-C11-C12 81°; N13-C14-C15-N16 -1°; C15-N16-O17-H32 1°; hydrogen bond O17-H···N13 1.76 Å", "relative_energy_ev": 0.026}
{"conformer": "3", "shape": "C2-C3-N4-H25 54°; N7-C8-C9-N10 -2°; C9-N10-C11-C12 -89°; N13-C14-C15-N16 2°; C15-N16-O17-H32 -1°; hydrogen bond O17-H···N13 1.76 Å", "relative_energy_ev": 0.026}
{"conformer": "4", "shape": "C2-C3-N4-H25 -61°; N7-C8-C9-N10 -176°; C9-N10-C11-C12 91°; N13-C14-C15-N16 -177°; C15-N16-O17-H32 -2°; hydrogen bond O17-H···N18 1.76 Å", "relative_energy_ev": 0.040}
{"conformer": "5", "shape": "C2-C3-N4-H25 57°; N7-C8-C9-N10 1°; C9-N10-C11-C12 -95°; N13-C14-C15-N16 1°; C15-N16-O17-H32 -1°; hydrogen bond O17-H···N13 1.76 Å", "relative_energy_ev": 0.077}

### Cc1c(O)c(Cl)cc(CS)c1F

{"conformer": "1", "shape": "C2-C3-O4-H16 180°; C7-C8-C9-S10 99°; C8-C9-S10-H20 65°", "relative_energy_ev": 0.000}
{"conformer": "2", "shape": "C2-C3-O4-H16 -180°; C7-C8-C9-S10 88°; C8-C9-S10-H20 178°", "relative_energy_ev": 0.042}
{"conformer": "3", "shape": "C2-C3-O4-H16 0°; C7-C8-C9-S10 99°; C8-C9-S10-H20 64°", "relative_energy_ev": 0.162}
{"conformer": "4", "shape": "C2-C3-O4-H16 1°; C7-C8-C9-S10 89°; C8-C9-S10-H20 176°", "relative_energy_ev": 0.200}

### CN(C)[C@@H]1CCC[C@H]2COC[C@@H]21

{"conformer": "1", "shape": "C1-N2-C4-C5 48°; N2 on C4 axial; C9 on C8 equatorial; C11 on C12 equatorial", "relative_energy_ev": 0.000}
{"conformer": "2", "shape": "C1-N2-C4-C5 -37°", "relative_energy_ev": 0.092}
{"conformer": "3", "shape": "C1-N2-C4-C5 -156°", "relative_energy_ev": 0.155}
{"conformer": "4", "shape": "C1-N2-C4-C5 -72°", "relative_energy_ev": 0.298}